Calculated effects of one substituent (gas phase, 298.15 K, from a machine-learned potential, ±0.5 kcal/mol)

Bond dissociation enthalpy:

| substituent | molecule | product | bond dissociation enthalpy (kcal/mol) |
| --- | --- | --- | --- |
| fluoro | FPCOC(F)(F)F | F[P]COC(F)(F)F + [H] | 79.1 |
| carboxy | O=C(O)PCOC(F)(F)F | O=C(O)[P]COC(F)(F)F + [H] | 82.1 |
| trifluoromethyl | FC(F)(F)OCPC(F)(F)F | FC(F)(F)OC[P]C(F)(F)F + [H] | 82.1 |
| isopropyl | CC(C)PCOC(F)(F)F | CC(C)[P]COC(F)(F)F + [H] | 82.7 |
| carboxymethyl | O=C(O)CPCOC(F)(F)F | O=C(O)C[P]COC(F)(F)F + [H] | 83.0 |

| substituent | molecule | product | bond dissociation enthalpy (kcal/mol) |
| --- | --- | --- | --- |
| methoxy | COCSC(=O)CN | COCS[C]=O + [CH2]N | 75.5 |
| H | CSC(=O)CN | CS[C]=O + [CH2]N | 75.9 |
| 4-aminophenyl | NCC(=O)SCc1ccc(N)cc1 | [CH2]N + Nc1ccc(CS[C]=O)cc1 | 76.0 |
| methylsulfinyl | CS(=O)CSC(=O)CN | CS(=O)CS[C]=O + [CH2]N | 76.6 |
| dihydroxyboryl | NCC(=O)SCB(O)O | [CH2]N + O=[C]SCB(O)O | 76.9 |

Deprotonation enthalpy:

| substituent | molecule | product | deprotonation enthalpy (kcal/mol) |
| --- | --- | --- | --- |
| cyano | N#CC(C=O)CC=O | N#CC(C=O)[CH-]C=O | 342.1 |
| 2-hydroxyethyl | O=CCC(C=O)CCO | O=C[CH-]C(C=O)CCO | 342.4 |
| hydroxy | O=CCC(O)C=O | O=C[CH-]C(O)C=O | 344.2 |
| chloromethyl | O=CCC(C=O)CCl | O=C[CH-]C(C=O)CCl | 349.0 |
| methylthio | CSC(C=O)CC=O | CSC(C=O)[CH-]C=O | 351.0 |